**Reaction thermochemistry (calculated, gas phase, 298.15 K, ±1.7 to 4 kJ/mol)**

reaction                                                                                                            ΔH (kJ/mol)  Gibbs energy of reaction (kJ/mol)
CN(C)COC(=N)CCc1ccccc1 + C (methane) = CC(=N)OCN(C)C + CCc1ccccc1 (ethylbenzene)                                    14           -1
CN(C)COC(=N)CCc1ccccc1 + O[N+](=O)[O-] (nitric acid) = CN(C)COC(=N)CCc1ccccc1[N+](=O)[O-] + O (water)               -119         -111
CN(C)COC(=N)CCc1ccccc1 + ClCl (chlorine) = CN(C)COC(=N)CCc1ccccc1Cl + Cl (hydrogen chloride)                        -122         -121
CN(C)COC(=N)CCc1ccccc1 + ClCl (chlorine) = CN(C)COC(=N)CCc1ccc(Cl)cc1 + Cl (hydrogen chloride)                      -123         -121
CN(C)COC(=N)CCc1ccccc1 + O[N+](=O)[O-] (nitric acid) = CN(C)COC(=N)CCc1ccc([N+](=O)[O-])cc1 + O (water)             -125         -121
CN(C)COC(=N)CCc1ccccc1 + ClCl (chlorine) = CN(C)C(Cl)OC(=N)CCc1ccccc1 + Cl (hydrogen chloride)                      -139         -136
CN(C)COC(=N)CCc1ccccc1 + C (methane) = CCC(=N)OCN(C)C + Cc1ccccc1 (toluene)                                         16           -1
CN(C)COC(=N)CCc1ccccc1 + [H][H] (hydrogen) = CN(C)COC(N)CCc1ccccc1                                                  -51          -15
N=CC=CS + C (methane) = C=N + CC=CS                                                                                 54           43
N=CC=CS + [H][H] (hydrogen) = NCC=CS                                                                                -74          -40
N=CC=CS + Cl (hydrogen chloride) = N=CCC(S)Cl                                                                       -28          12
N=CC=CS + C (methane) = C=CS + CC=N                                                                                 40           28
N=CC=CS + [H][H] (hydrogen) = N=CCCS                                                                                -94          -62
N=CC=CS + BrBr (bromine) = N=CC(Br)C(S)Br                                                                           -78          -35
N=CC=CS + O (water) = N=CC(O)CS                                                                                     -32          14
N=CC=CS + C=CC=C (1,3-butadiene) = N=CC1CC=CCC1S                                                                    -145         -85
CCc1ccnc(N)c1 + ClCl (chlorine) = Nc1cc(CCCl)ccn1 + Cl (hydrogen chloride)                                          -119         -118
CCc1ccnc(N)c1 + ClCl (chlorine) = CCc1ccnc(N)c1Cl + Cl (hydrogen chloride)                                          -127         -124
CCc1ccnc(N)c1 + ClCl (chlorine) = CCc1cc(N)ncc1Cl + Cl (hydrogen chloride)                                          -121         -118
CCc1ccnc(N)c1 + C (methane) = CC (ethane) + Cc1ccnc(N)c1                                                            11           5
CCc1ccnc(N)c1 + O[N+](=O)[O-] (nitric acid) = CCc1cc(N)nc([N+](=O)[O-])c1 + O (water)                               -126         -120
CCc1ccnc(N)c1 + O[N+](=O)[O-] (nitric acid) = CCc1ccnc(N)c1[N+](=O)[O-] + O (water)                                 -120         -111
CCc1ccnc(N)c1 + ClCl (chlorine) = CC(Cl)c1ccnc(N)c1 + Cl (hydrogen chloride)                                        -124         -120
CC(=O)NCN=[N+]=[N-] + O (water) = CC(=O)O (acetic acid) + [N-]=[N+]=NCN                                             9            4
CC(=O)NCN=[N+]=[N-] + ClCl (chlorine) = [N-]=[N+]=NCNC(=O)CCl + Cl (hydrogen chloride)                              -106         -104
CC(=O)NCN=[N+]=[N-] + ClCl (chlorine) = CC(=O)NC(Cl)N=[N+]=[N-] + Cl (hydrogen chloride)                            -130         -127
CC(=O)NCN=[N+]=[N-] + C#C (acetylene) = CC(=O)NCn1ccnn1                                                             -288         -234
CC(=O)NCN=[N+]=[N-] + C (methane) = CC (ethane) + [N-]=[N+]=NCNC=O                                                  43           42
NCCC(=O)C=CCCO + Br (hydrogen bromide) = NCCC(=O)C(Br)CCCO                                                          -69          -19
NCCC(=O)C=CCCO = C=CC=CC(=O)CCN + O (water)                                                                         21           -29
NCCC(=O)C=CCCO + O (water) = NCCC(=O)C(O)CCCO                                                                       -36          14
NCCC(=O)C=CCCO + ClCl (chlorine) = NC(Cl)CC(=O)C=CCCO + Cl (hydrogen chloride)                                      -140         -140
NCCC(=O)C=CCCO + Cl (hydrogen chloride) = NCCC(=O)CC(Cl)CCO                                                         -58          -13
NCCC(=O)C=CCCO + CO (methanol) = COC(O)(C=CCCO)CCN                                                                  -30          22
NCCC(=O)C=CCCO + C=CC=C (1,3-butadiene) = NCCC(=O)C1CC=CCC1CCO                                                      -157         -90
NCCC(=O)C=CCCO + C#N (hydrogen cyanide) = N#CC(O)(C=CCCO)CCN                                                        -40          4
C=CC(=C)C(=O)C1CNC1CC(=O)c1ccncc1 + CN (methylamine) = C=CC(=C)C(=NC)C1CNC1CC(=O)c1ccncc1 + O (water)               -6           2
C=CC(=C)C(=O)C1CNC1CC(=O)c1ccncc1 + CO (methanol) = C=CC(=C)C(=O)C1CNC1CC(O)(OC)c1ccncc1                            -49          11
C=CC(=C)C(=O)C1CNC1CC(=O)c1ccncc1 + O (water) = C=CC(CO)C(=O)C1CNC1CC(=O)c1ccncc1                                   -29          18
C=CC(=C)C(=O)C1CNC1CC(=O)c1ccncc1 + ClCl (chlorine) = C=CC(=C)C(=O)C1CNC1CC(=O)c1ccncc1Cl + Cl (hydrogen chloride)  -104         -101
C=CC(=C)C(=O)C1CNC1CC(=O)c1ccncc1 + Cl (hydrogen chloride) = C=CC(C)(Cl)C(=O)C1CNC1CC(=O)c1ccncc1                   -44          4
C=CC(=C)C(=O)C1CNC1CC(=O)c1ccncc1 + NO (hydroxylamine) = C=CC(=C)C(=NO)C1CNC1CC(=O)c1ccncc1 + O (water)             -38          -29
C=CC(=C)C(=O)C1CNC1CC(=O)c1ccncc1 + [H][H] (hydrogen) = C=C(CC)C(=O)C1CNC1CC(=O)c1ccncc1                            -126         -91
C=CC(=C)C(=O)C1CNC1CC(=O)c1ccncc1 + CO (methanol) = C=CC(=C)C(O)(OC)C1CNC1CC(=O)c1ccncc1                            -39          18